Computed reaction energies (isolated molecules, 298.15 K, from a machine-learned potential, ±3 kJ/mol)

reaction	reaction enthalpy (kJ/mol)	ΔG (kJ/mol)
CS(=O)CCS(C)=O + chlorine, ClCl ⇌ CS(=O)CCS(=O)CCl + hydrogen chloride, Cl	-100.2	-96.5
CS(=O)CCS(C)=O + chlorine, ClCl ⇌ CS(=O)CC(Cl)S(C)=O + hydrogen chloride, Cl	-113.7	-110.3
CS(=O)CCS(C)=O + methane, C ⇌ CCS(C)=O + dimethyl sulfoxide, CS(C)=O	13.0	4.9
CS(=O)CC[N+](=O)[O-] + 3 hydrogen, [H][H] ⇌ CS(=O)CCN + 2 water, O	-439.6	-425.6
CS(=O)CC[N+](=O)[O-] + chlorine, ClCl ⇌ CS(=O)C(Cl)C[N+](=O)[O-] + hydrogen chloride, Cl	-109.9	-109.1
CS(=O)CC[N+](=O)[O-] + chlorine, ClCl ⇌ CS(=O)CC(Cl)[N+](=O)[O-] + hydrogen chloride, Cl	-97.7	-96.9
CS(=O)CC[N+](=O)[O-] + methane, C ⇌ CCS(C)=O + nitromethane, C[N+](=O)[O-]	10.9	-2.0
CS(=O)CCc1ccc(Cl)cc1 + chlorine, ClCl ⇌ CS(=O)CCc1ccc(Cl)cc1Cl + hydrogen chloride, Cl	-125.1	-121.5
CS(=O)CCc1ccc(Cl)cc1 + methane, C ⇌ CCc1ccc(Cl)cc1 + dimethyl sulfoxide, CS(C)=O	16.6	5.0
CS(=O)CCc1ccc(Cl)cc1 + chlorine, ClCl ⇌ CS(=O)CCc1ccc(Cl)c(Cl)c1 + hydrogen chloride, Cl	-114.7	-111.3
CS(=O)CCc1ccc(Cl)cc1 + nitric acid, O[N+](=O)[O-] ⇌ CS(=O)CCc1ccc(Cl)c([N+](=O)[O-])c1 + water, O	-95.4	-87.6
CS(=O)CCc1ccc(F)cc1 + nitric acid, O[N+](=O)[O-] ⇌ CS(=O)CCc1ccc(F)cc1[N+](=O)[O-] + water, O	-117.3	-109.2
CS(=O)CCc1ccc(F)cc1 + chlorine, ClCl ⇌ CS(=O)C(Cl)Cc1ccc(F)cc1 + hydrogen chloride, Cl	-120.1	-116.1
CS(=O)CCc1ccc(F)cc1 + methane, C ⇌ CCc1ccc(F)cc1 + dimethyl sulfoxide, CS(C)=O	16.9	5.7
CS(=O)CCc1ccc(F)cc1 + chlorine, ClCl ⇌ O=S(CCl)CCc1ccc(F)cc1 + hydrogen chloride, Cl	-104.4	-101.0
CS(=O)CCc1ccncc1 + nitric acid, O[N+](=O)[O-] ⇌ CS(=O)CCc1ccnc([N+](=O)[O-])c1 + water, O	-122.5	-115.7
CS(=O)CCc1ccncc1 + chlorine, ClCl ⇌ CS(=O)CCc1ccncc1Cl + hydrogen chloride, Cl	-121.5	-119.1
CS(=O)CCc1ccncc1 + methane, C ⇌ CCc1ccncc1 + dimethyl sulfoxide, CS(C)=O	15.0	4.2
CS(=O)CCc1ccncc1 + methane, C ⇌ CCS(C)=O + Cc1ccncc1	11.0	-1.9
CC(C)(C)CCl + methane, C ⇌ isobutane, CC(C)C + chloroethane, CCCl	22.8	15.1
CC(C)(C)CCl + methane, C ⇌ neopentane, CC(C)(C)C + chloromethane, CCl	19.5	20.1
CC(C)(C)CCl + chlorine, ClCl ⇌ CC(C)(CCl)CCl + hydrogen chloride, Cl	-120.3	-116.1
CC(C)(C)CCl + chlorine, ClCl ⇌ CC(C)(C)C(Cl)Cl + hydrogen chloride, Cl	-112.1	-108.9